# Vibrations, computed (isolated molecules, harmonic)

## CC(C)(C)[C@H]1CCc2cccc(C#N)c21, C14H17N

Frequencies (harmonic, cm-1): 65, 74, 123, 133, 158, 228, 237, 261, 277, 289, 305, 324, 347, 381, 393, 402, 422, 468, 482, 537, 550, 581, 613, 626, 705, 724, 785, 800, 843, 862, 913, 932, 945, 954, 958, 961, 968, 994, 1018, 1042, 1054, 1075, 1086, 1164, 1180, 1195, 1204, 1234, 1252, 1254, 1265, 1284, 1294, 1315, 1345, 1350, 1360, 1403, 1404, 1432, 1473, 1485, 1490, 1493, 1497, 1502, 1506, 1517, 1519, 1528, 1630, 1640, 2276, 3027, 3029, 3034, 3041, 3056, 3064, 3096, 3100, 3102, 3106, 3109, 3110, 3124, 3125, 3180, 3198, 3213
Zero-point energy: 173.1 kcal/mol
Entropy at 298.15 K (vibrations below 60 cm^-1 counted as 60): 475.5 J/(mol K)
Rotational constants (GHz): 0.824, 0.605, 0.418

## CC(C)(C)[C@H]1CCc2nnccc2C1, C12H18N2

Frequencies (harmonic, cm-1): 48, 61, 124, 155, 201, 228, 257, 261, 271, 290, 311, 334, 368, 388, 408, 446, 460, 497, 510, 542, 609, 620, 746, 759, 782, 839, 849, 882, 915, 940, 948, 951, 959, 979, 989, 1021, 1040, 1047, 1068, 1100, 1128, 1136, 1170, 1175, 1207, 1226, 1248, 1259, 1270, 1284, 1292, 1321, 1336, 1359, 1382, 1402, 1403, 1406, 1419, 1432, 1468, 1479, 1486, 1489, 1492, 1494, 1505, 1514, 1518, 1526, 1598, 1626, 2983, 3024, 3025, 3029, 3030, 3034, 3038, 3086, 3097, 3098, 3101, 3102, 3104, 3111, 3113, 3118, 3176, 3198
Zero-point energy: 176.9 kcal/mol
Entropy at 298.15 K (vibrations below 60 cm^-1 counted as 60): 465.6 J/(mol K)
Rotational constants (GHz): 1.656, 0.397, 0.349

## CC(C)(C)[C@H]1CN[C@@](O)(C(N)=O)C1, C9H18N2O2

Frequencies (harmonic, cm-1): 29, 61, 74, 107, 159, 214, 230, 249, 260, 271, 296, 324, 351, 368, 380, 390, 421, 452, 467, 506, 513, 519, 576, 645, 669, 754, 777, 803, 850, 878, 919, 949, 950, 959, 991, 1018, 1029, 1039, 1045, 1094, 1107, 1126, 1137, 1188, 1224, 1236, 1262, 1269, 1289, 1309, 1343, 1359, 1362, 1396, 1402, 1404, 1431, 1445, 1465, 1486, 1488, 1493, 1493, 1512, 1515, 1525, 1535, 1598, 1761, 3023, 3026, 3032, 3038, 3047, 3064, 3086, 3099, 3102, 3102, 3105, 3108, 3114, 3137, 3555, 3584, 3700, 3728
Zero-point energy: 172.1 kcal/mol
Entropy at 298.15 K (vibrations below 60 cm^-1 counted as 60): 484.3 J/(mol K)
Rotational constants (GHz): 1.557, 0.451, 0.450

## CC(C)(C)[C@H]1CN[C@H]2[C@H]1O[C@H]1CC[C@@]21/N=C\[C@H]1CCCCO1, C18H30N2O2

Frequencies (harmonic, cm-1): 11, 45, 46, 72, 90, 113, 120, 140, 156, 180, 202, 230, 242, 253, 263, 270, 287, 298, 313, 321, 338, 378, 387, 396, 406, 418, 436, 476, 484, 507, 542, 558, 583, 624, 638, 661, 684, 724, 744, 777, 828, 830, 841, 858, 877, 884, 895, 906, 913, 938, 948, 951, 954, 959, 964, 967, 976, 1019, 1026, 1028, 1040, 1041, 1051, 1064, 1068, 1074, 1080, 1108, 1121, 1137, 1138, 1165, 1174, 1199, 1206, 1215, 1216, 1231, 1236, 1253, 1259, 1266, 1269, 1282, 1291, 1294, 1298, 1316, 1317, 1331, 1338, 1353, 1358, 1369, 1377, 1385, 1388, 1391, 1394, 1402, 1403, 1413, 1421, 1430, 1434, 1463, 1471, 1479, 1486, 1489, 1490, 1493, 1498, 1502, 1504, 1515, 1519, 1520, 1531, 1699, 2948, 3003, 3023, 3025, 3029, 3032, 3036, 3041, 3041, 3050, 3052, 3067, 3076, 3084, 3090, 3092, 3095, 3097, 3100, 3104, 3105, 3109, 3120, 3121, 3124, 3129, 3133, 3140, 3141, 3466
Zero-point energy: 292.9 kcal/mol
Entropy at 298.15 K (vibrations below 60 cm^-1 counted as 60): 611.9 J/(mol K)
Rotational constants (GHz): 0.585, 0.159, 0.139

## CC(C)(C)[C@H]1CN[C@H]2CCC[C@H]12, C11H21N

Frequencies (harmonic, cm-1): 32, 82, 106, 151, 187, 224, 253, 257, 282, 293, 319, 335, 383, 396, 460, 513, 524, 567, 608, 638, 757, 771, 839, 858, 903, 912, 948, 949, 957, 958, 977, 988, 995, 1003, 1035, 1054, 1065, 1091, 1149, 1154, 1158, 1180, 1192, 1224, 1247, 1254, 1261, 1276, 1280, 1299, 1310, 1319, 1327, 1333, 1361, 1382, 1400, 1404, 1413, 1424, 1431, 1436, 1486, 1490, 1492, 1493, 1503, 1510, 1514, 1520, 1524, 1530, 2906, 2992, 3020, 3022, 3025, 3026, 3034, 3044, 3054, 3066, 3072, 3093, 3094, 3098, 3103, 3104, 3105, 3113, 3115, 3119, 3549
Zero-point energy: 192.6 kcal/mol
Entropy at 298.15 K (vibrations below 60 cm^-1 counted as 60): 450.7 J/(mol K)
Rotational constants (GHz): 1.584, 0.677, 0.549

## CC(C)(C)[C@H]1CNC[C@H](C=O)C1, C10H19NO

Frequencies (harmonic, cm-1): 22, 81, 89, 150, 184, 223, 248, 258, 272, 280, 313, 327, 341, 384, 414, 442, 448, 478, 523, 602, 660, 771, 807, 847, 883, 901, 932, 946, 950, 958, 963, 976, 985, 1038, 1048, 1063, 1101, 1142, 1158, 1162, 1210, 1217, 1244, 1262, 1286, 1291, 1319, 1332, 1352, 1369, 1379, 1400, 1402, 1404, 1422, 1428, 1431, 1483, 1487, 1489, 1492, 1498, 1503, 1512, 1514, 1519, 1528, 1780, 2912, 2943, 2950, 3008, 3026, 3028, 3030, 3035, 3045, 3066, 3098, 3099, 3101, 3105, 3109, 3114, 3115, 3122, 3539
Zero-point energy: 176.4 kcal/mol
Entropy at 298.15 K (vibrations below 60 cm^-1 counted as 60): 458.9 J/(mol K)
Rotational constants (GHz): 1.407, 0.678, 0.571